Calculated positions (Å) and forces (kcal/mol/Å, ±0.2), distorted molecules. Atoms in the order of the SMILES, hydrogens last

## C[C@@H](Br)CC#N

Energy above the relaxed shape: 64.4 kcal/mol

{"atoms": ["C", "C", "Br", "C", "C", "N", "H", "H", "H", "H", "H", "H"],
 "positions": [[-0.268, -0.258, -1.455], [0.556, 0.333, -0.471], [0.638, 2.249, -0.977], [0.109, 0.498, 1.093], [-0.08, -0.831, 1.552], [-0.065, -1.913, 1.969], [0.052, -0.485, -2.251], [-0.507, -1.395, -0.85], [-1.276, 0.007, -1.4], [1.496, 0.021, -0.476], [0.726, 1.105, 1.831], [-0.902, 0.819, 1.08]],
 "forces": [[-147.7, -79.5, 293.4], [-38.8, 112.6, 70.7], [11.4, 12.7, -5.8], [2.3, -10.0, -38.3], [23.4, -47.2, 34.5], [-7.8, 3.2, -5.4], [106.8, -58.5, -251.3], [20.1, 52.7, -43.2], [-32.3, 29.5, -12.2], [93.6, -30.7, -2.9], [-11.6, -16.5, -36.7], [-19.5, 31.6, -2.7]]}

## CNC(=O)CO[N+](=O)[O-]

Energy above the relaxed shape: 3.5 kcal/mol

{"atoms": ["C", "N", "C", "O", "C", "O", "N", "O", "O", "H", "H", "H", "H", "H", "H"],
 "positions": [[0.711, 1.921, -1.106], [0.114, 0.702, -0.633], [-0.454, 0.618, 0.597], [-0.482, 1.518, 1.404], [-1.089, -0.712, 0.911], [-0.75, -1.78, 0.061], [0.53, -2.312, 0.256], [0.842, -3.123, -0.504], [1.157, -1.844, 1.202], [1.267, 1.703, -1.997], [1.378, 2.271, -0.344], [-0.036, 2.676, -1.307], [-0.03, -0.073, -1.277], [-0.881, -0.937, 1.968], [-2.182, -0.635, 0.828]],
 "forces": [[-3.4, -3.0, 4.2], [-11.7, -21.1, -2.2], [8.4, -3.9, -21.6], [-0.6, 7.7, 6.4], [-14.0, 2.6, 35.3], [-11.6, -11.0, -22.0], [10.5, 63.0, 78.5], [11.9, -50.5, -50.9], [-10.1, -9.6, -16.7], [5.4, -0.4, -9.1], [7.7, 8.7, 6.3], [-3.3, 5.6, -1.4], [1.8, 11.5, 9.2], [1.3, 0.1, -11.1], [7.8, 0.3, -4.7]]}

## C=Cc1ccc(CC(C)=O)s1

Energy above the relaxed shape: 121.7 kcal/mol

{"atoms": ["C", "C", "C", "C", "C", "C", "C", "C", "C", "O", "S", "H", "H", "H", "H", "H", "H", "H", "H", "H", "H"],
 "positions": [[-1.329, 1.631, -3.259], [-1.758, 0.643, -2.456], [-1.434, 0.373, -1.047], [-1.982, -0.472, -0.389], [-1.272, -0.723, 0.959], [-0.138, 0.237, 0.92], [0.947, 0.418, 2.08], [2.16, -0.219, 1.669], [2.227, -1.508, 1.173], [3.29, 0.54, 1.892], [0.011, 1.053, -0.583], [-1.843, 1.777, -4.352], [-0.453, 2.194, -3.072], [-2.767, 0.178, -2.791], [-2.907, -1.28, -0.457], [-1.499, -1.307, 1.759], [0.595, -0.04, 2.896], [1.016, 1.561, 2.291], [3.382, -1.852, 0.848], [1.669, -2.132, 1.647], [1.845, -1.635, 0.07]],
 "forces": [[-33.4, -18.2, -66.7], [-82.8, 10.4, -22.0], [82.6, 153.6, -228.5], [-143.5, -268.6, 246.9], [77.3, 139.3, -113.0], [-30.9, -67.5, 61.4], [-53.0, 89.5, -95.1], [175.9, 165.9, 49.1], [137.2, -17.1, -184.3], [-117.1, -91.2, -32.2], [25.7, 11.3, 46.2], [32.1, -8.8, 68.6], [14.6, 15.2, 4.8], [44.6, 9.1, 13.2], [52.0, 64.0, -20.2], [-18.4, -35.9, 44.9], [-37.0, -40.3, 74.1], [9.7, -50.7, -7.6], [-67.6, 18.1, 43.6], [-68.9, -98.6, 74.9], [0.9, 20.4, 42.1]]}